Reaction energies, calculated (gas phase, 298.15 K, ±3 kJ/mol)

| reaction | heat of reaction (kJ/mol) |
| --- | --- |
| CC(=O)Oc1cccc(NCC=O)c1 + water (O) -> CC(=O)Oc1cccc(NCC(O)O)c1 | -36 |
| CSc1cscc1C(C)C + chlorine (ClCl) -> CC(C)c1cscc1SCCl + hydrogen chloride (Cl) | -117 |
| COC1CC=CCC1 + bromine (BrBr) -> COC1CCC(Br)C(Br)C1 | -128 |
| CCC1CC(Cc2ccccc2)CO1 + nitric acid (O[N+](=O)[O-]) -> CCC1CC(Cc2ccc([N+](=O)[O-])cc2)CO1 + water (O) | -129 |
| O=CCC(=O)CC(F)(F)F + water (O) -> O=CCC(O)(O)CC(F)(F)F | -33 |
| NC=CC(=O)CCF + methylamine (CN) -> CN=C(C=CN)CCF + water (O) | 14 |
| CCc1coc(NC(C)=O)n1 + chlorine (ClCl) -> CCc1nc(NC(C)=O)oc1Cl + hydrogen chloride (Cl) | -106 |
| NC(CCO)C(=O)O + methanol (CO) -> COC(=O)C(N)CCO + water (O) | -14 |